# Computed vibrations (isolated molecules, harmonic)

## FC(F)(F)O[C@H]1C[C@H]2CCCC[C@]2(/N=C\c2c[nH]nn2)C1, C13H17F3N4O

Frequencies (harmonic, cm-1): 15, 33, 38, 56, 88, 107, 125, 140, 170, 187, 205, 241, 266, 283, 306, 340, 378, 419, 440, 443, 462, 498, 502, 542, 578, 596, 611, 628, 633, 649, 684, 691, 730, 738, 805, 815, 824, 832, 855, 862, 890, 920, 933, 945, 950, 973, 980, 1009, 1033, 1047, 1051, 1063, 1079, 1100, 1105, 1126, 1128, 1134, 1168, 1178, 1182, 1207, 1232, 1254, 1266, 1271, 1290, 1296, 1307, 1310, 1320, 1325, 1337, 1339, 1353, 1366, 1374, 1378, 1389, 1415, 1425, 1448, 1479, 1485, 1490, 1493, 1497, 1499, 1506, 1556, 1705, 2990, 3014, 3024, 3035, 3037, 3058, 3067, 3070, 3072, 3080, 3088, 3096, 3122, 3124, 3178, 3287, 3665
Zero-point energy: 192.2 kcal/mol
Entropy at 298.15 K (vibrations below 60 cm^-1 counted as 60): 567.5 J/(mol K)
Rotational constants (GHz): 0.347, 0.281, 0.176

## N[C@H]1CC[C@H]2CCC[C@H]2OC[C@H]1C(=O)c1cccc2ccccc12, C21H25NO2

Frequencies (harmonic, cm-1): 16, 21, 46, 54, 90, 93, 118, 130, 159, 172, 178, 223, 235, 250, 257, 269, 274, 334, 340, 365, 384, 392, 426, 456, 462, 472, 477, 511, 524, 566, 580, 600, 636, 652, 658, 668, 699, 744, 762, 781, 799, 802, 806, 823, 843, 844, 866, 876, 882, 890, 917, 929, 942, 960, 977, 980, 990, 992, 1000, 1004, 1019, 1028, 1044, 1052, 1066, 1092, 1102, 1112, 1127, 1136, 1148, 1155, 1163, 1180, 1186, 1198, 1202, 1220, 1235, 1250, 1254, 1262, 1264, 1284, 1294, 1296, 1311, 1318, 1329, 1342, 1349, 1358, 1364, 1370, 1371, 1389, 1401, 1404, 1406, 1420, 1428, 1436, 1471, 1484, 1491, 1495, 1497, 1502, 1504, 1518, 1550, 1623, 1636, 1657, 1667, 1725, 3004, 3009, 3018, 3026, 3026, 3049, 3051, 3056, 3064, 3070, 3072, 3095, 3106, 3110, 3113, 3123, 3176, 3178, 3189, 3189, 3204, 3206, 3231, 3493, 3582
Zero-point energy: 265.6 kcal/mol
Entropy at 298.15 K (vibrations below 60 cm^-1 counted as 60): 611.5 J/(mol K)
Rotational constants (GHz): 0.615, 0.123, 0.117

## O=C(N[C@H]1NCCO1)[C@@]1(NO)CCNC1, C8H16N4O3

Frequencies (harmonic, cm-1): 35, 57, 69, 91, 105, 144, 190, 216, 222, 244, 278, 339, 370, 406, 428, 458, 490, 512, 593, 629, 662, 699, 712, 717, 777, 816, 852, 874, 892, 904, 914, 954, 957, 963, 976, 1004, 1023, 1029, 1060, 1070, 1084, 1105, 1137, 1147, 1165, 1173, 1181, 1225, 1247, 1259, 1267, 1275, 1296, 1329, 1329, 1339, 1365, 1386, 1387, 1411, 1418, 1436, 1500, 1506, 1512, 1525, 1526, 1531, 1541, 1599, 1733, 2969, 2982, 3046, 3059, 3066, 3082, 3109, 3111, 3117, 3135, 3137, 3486, 3496, 3521, 3543, 3750
Zero-point energy: 167.7 kcal/mol
Entropy at 298.15 K (vibrations below 60 cm^-1 counted as 60): 491.8 J/(mol K)
Rotational constants (GHz): 1.090, 0.400, 0.343

## C=C[C@H]1SCC[C@H]1O[C@@H](C)C(=O)OC, C10H16O3S

Frequencies (harmonic, cm-1): 23, 33, 49, 82, 84, 112, 140, 152, 164, 209, 223, 235, 269, 295, 345, 354, 379, 421, 455, 494, 566, 626, 676, 705, 732, 754, 764, 853, 862, 898, 933, 945, 972, 996, 998, 1015, 1024, 1044, 1071, 1097, 1149, 1154, 1183, 1186, 1187, 1202, 1218, 1238, 1243, 1300, 1302, 1311, 1334, 1345, 1350, 1382, 1404, 1420, 1462, 1478, 1481, 1495, 1497, 1497, 1508, 1509, 1688, 1812, 3018, 3036, 3051, 3055, 3065, 3066, 3075, 3098, 3133, 3140, 3143, 3148, 3150, 3182, 3198, 3238
Zero-point energy: 157.5 kcal/mol
Entropy at 298.15 K (vibrations below 60 cm^-1 counted as 60): 525.1 J/(mol K)
Rotational constants (GHz): 1.009, 0.374, 0.313